**Geometry and vibrations, calculated (isolated molecules, Å, at the energy minimum)**

**Cc1ccc(NC(=O)NCN)cc1, C9H13N3O**

Vibrational wavenumbers, cm⁻¹: 15, 33, 50, 103, 116, 151, 188, 224, 300, 309, 341, 357, 393, 416, 478, 515, 537, 622, 652, 661, 713, 735, 779, 800, 826, 853, 875, 887, 953, 955, 988, 1008, 1030, 1038, 1065, 1074, 1137, 1162, 1202, 1244, 1247, 1280, 1292, 1335, 1340, 1357, 1417, 1439, 1449, 1475, 1496, 1502, 1530, 1558, 1599, 1642, 1654, 1669, 1773, 3018, 3035, 3061, 3100, 3124, 3163, 3172, 3181, 3251, 3484, 3505, 3598, 3637
Zero-point energy: 575 kJ/mol
Entropy at 298.15 K (vibrations below 60 cm^-1 counted as 60): 471.4 J/(mol K)
Rotational constants (GHz): 1.991, 0.385, 0.327

26
Cc1ccc(NC(=O)NCN)cc1 C9H13N3O
C 2.046 0.276 -4.121
C 1.439 0.155 -2.751
C 0.571 1.129 -2.259
C -0.011 1.004 -1.007
C 0.263 -0.105 -0.203
N -0.379 -0.157 1.044
C -0.165 -1.060 2.047
O 0.626 -1.984 2.022
N -0.947 -0.816 3.174
C -2.242 -0.178 3.113
N -2.078 1.255 2.893
C 1.131 -1.088 -0.677
C 1.702 -0.943 -1.937
H 2.221 1.319 -4.380
H 2.996 -0.252 -4.176
H 1.387 -0.147 -4.881
H 0.347 2.000 -2.861
H -0.681 1.772 -0.643
H -0.924 0.654 1.310
H -0.858 -1.571 3.832
H -2.753 -0.424 4.046
H -2.845 -0.562 2.285
H -1.602 1.672 3.683
H -2.979 1.705 2.797
H 1.359 -1.941 -0.061
H 2.379 -1.712 -2.289

**Cc1ccc(NC(=O)NCl)cc1, C8H9ClN2O**

Vibrational wavenumbers, cm⁻¹: 23, 30, 49, 105, 140, 170, 197, 299, 342, 373, 411, 417, 484, 513, 531, 553, 647, 668, 716, 759, 799, 824, 852, 861, 913, 953, 988, 1007, 1028, 1040, 1066, 1139, 1204, 1245, 1265, 1274, 1333, 1350, 1363, 1419, 1442, 1497, 1502, 1556, 1587, 1646, 1669, 1775, 3038, 3105, 3127, 3165, 3177, 3184, 3252, 3573, 3622
Zero-point energy: 426 kJ/mol
Entropy at 298.15 K (vibrations below 60 cm^-1 counted as 60): 452.6 J/(mol K)
Rotational constants (GHz): 2.331, 0.356, 0.310

21
Cc1ccc(NC(=O)NCl)cc1 C8H9ClN2O
C 1.807 3.233 0.057
C 1.064 1.927 0.103
C -0.065 1.770 0.905
C -0.769 0.576 0.924
C -0.356 -0.499 0.136
N -1.119 -1.680 0.222
C -0.980 -2.802 -0.522
O -0.163 -3.006 -1.394
N -1.836 -3.869 -0.160
Cl -3.380 -3.506 0.507
C 0.773 -0.366 -0.668
C 1.463 0.842 -0.672
H 1.393 3.889 -0.709
H 1.741 3.755 1.010
H 2.859 3.077 -0.175
H -0.400 2.590 1.527
H -1.644 0.475 1.554
H -1.872 -1.672 0.888
H -1.960 -4.477 -0.959
H 1.102 -1.192 -1.275
H 2.341 0.934 -1.299

**Cc1ccc(NC(=O)NO)cc1, C8H10N2O2**

Vibrational wavenumbers, cm⁻¹: 20, 35, 55, 128, 162, 190, 241, 298, 340, 380, 401, 415, 456, 514, 560, 606, 616, 652, 703, 717, 790, 820, 824, 853, 880, 952, 988, 1006, 1021, 1039, 1065, 1076, 1138, 1203, 1245, 1260, 1287, 1331, 1348, 1395, 1418, 1434, 1445, 1497, 1502, 1555, 1586, 1641, 1669, 1782, 3037, 3103, 3126, 3164, 3175, 3184, 3250, 3554, 3625, 3818
Zero-point energy: 464 kJ/mol
Entropy at 298.15 K (vibrations below 60 cm^-1 counted as 60): 444.5 J/(mol K)
Rotational constants (GHz): 2.794, 0.442, 0.384

22
Cc1ccc(NC(=O)NO)cc1 C8H10N2O2
C 0.140 2.848 2.685
C 0.071 1.780 1.631
C -0.975 1.743 0.709
C -1.056 0.738 -0.242
C -0.087 -0.265 -0.295
N -0.250 -1.261 -1.275
C 0.614 -2.257 -1.588
O 1.705 -2.466 -1.103
N 0.115 -3.167 -2.547
O -0.921 -2.650 -3.366
C 0.970 -0.244 0.613
C 1.032 0.775 1.557
H -0.309 3.776 2.334
H 1.171 3.054 2.967
H -0.394 2.542 3.585
H -1.736 2.512 0.731
H -1.874 0.730 -0.951
H -1.061 -1.197 -1.865
H 0.877 -3.468 -3.141
H -1.621 -3.300 -3.265
H 1.728 -1.007 0.571
H 1.860 0.783 2.255